Conformers, calculated (gas phase, atoms numbered as in the SMILES, hydrogens last, ±0.4 kJ/mol)

**COc1ccc(/C=C\C=C/N(C)C)cc1**

conformer: shape | relative energy (kJ/mol)
1: C1-O2-C3-C4 0°; C5-C6-C7-C8 151°; C7-C8-C9-C10 167°; C9-C10-N11-C12 171° | 0.0
2: C1-O2-C3-C4 -1°; C5-C6-C7-C8 36°; C7-C8-C9-C10 -171°; C9-C10-N11-C12 -151° | 0.0
3: C1-O2-C3-C4 179°; C5-C6-C7-C8 36°; C7-C8-C9-C10 -170°; C9-C10-N11-C12 -4° | 0.1

**COc1ccc(/C=C\C=C\N(C)C)cc1**

1: C1-O2-C3-C4 179°; C5-C6-C7-C8 -40°; C7-C8-C9-C10 178°; C9-C10-N11-C12 148° | 0.0
2: C1-O2-C3-C4 0°; C5-C6-C7-C8 -142°; C7-C8-C9-C10 -178°; C9-C10-N11-C12 149° | 0.0
3: C1-O2-C3-C4 180°; C5-C6-C7-C8 -142°; C7-C8-C9-C10 -179°; C9-C10-N11-C12 -9° | 0.1

**N#Cc1ccc([C@H]2CC[C@@H]([SiH3])C2)cc1**

1: C5-C6-C7-C8 119° | 0.0
2: C5-C6-C7-C8 -59° | 0.0
3: C5-C6-C7-C8 130° | 0.4
4: C5-C6-C7-C8 179° | 3.0
5: C5-C6-C7-C8 51° | 3.3

**CC(=O)Nc1cnnc(F)c1OC[C@H](C(C)(C)C#N)[C@](N)(O)NO**

1: C1-C2-N4-C5 4°; C2-N4-C5-C6 -37°; C9-C11-O12-C13 -77°; C11-O12-C13-C14 -167°; O12-C13-C14-C15 -177°; hydrogen bond O22-H···O24 2.07 Å; hydrogen bond O24-H···O3 1.80 Å | 0.0
2: C1-C2-N4-C5 -179°; C2-N4-C5-C6 -5°; C9-C11-O12-C13 -78°; C11-O12-C13-C14 168°; O12-C13-C14-C15 51°; hydrogen bond N4-H···N19 2.22 Å | 8.3
3: C1-C2-N4-C5 -177°; C2-N4-C5-C6 -3°; C9-C11-O12-C13 44°; C11-O12-C13-C14 149°; O12-C13-C14-C15 77°; hydrogen bond N4-H···O22 2.16 Å | 23.9
4: C1-C2-N4-C5 -178°; C2-N4-C5-C6 8°; C9-C11-O12-C13 -38°; C11-O12-C13-C14 -155°; O12-C13-C14-C15 -49°; hydrogen bond N4-H···N19 2.20 Å | 29.7
5: C1-C2-N4-C5 10°; C2-N4-C5-C6 -51°; C9-C11-O12-C13 37°; C11-O12-C13-C14 150°; O12-C13-C14-C15 60°; hydrogen bond N21-H···O24 2.11 Å; hydrogen bond O24-H···N19 2.28 Å | 43.1

**COC(=O)[C@H](F)CC1CC1**

1: C1-O2-C3-O4 -1°; O2-C3-C5-F6 9°; C3-C5-C7-C8 61°; C5-C7-C8-C9 -157° | 0.0
2: C1-O2-C3-O4 2°; O2-C3-C5-F6 -172°; C3-C5-C7-C8 56°; C5-C7-C8-C9 -159° | 1.3
3: C1-O2-C3-O4 0°; O2-C3-C5-F6 12°; C3-C5-C7-C8 -175°; C5-C7-C8-C9 152° | 2.5
4: C1-O2-C3-O4 1°; O2-C3-C5-F6 -164°; C3-C5-C7-C8 -177°; C5-C7-C8-C9 82° | 3.3
5: C1-O2-C3-O4 -1°; O2-C3-C5-F6 0°; C3-C5-C7-C8 57°; C5-C7-C8-C9 152° | 5.3